Bonds broken and formed, computed (isolated molecules, 298.15 K, bond dissociation enthalpies in kJ/mol, ±2 kJ/mol)

COC(=O)COC(=O)CC(F)(F)F + methane, C -> CCOC(=O)CC(F)(F)F + methyl formate, COC=O
Broken: C-C in COC(=O)COC(=O)CC(F)(F)F 383.1, C-H in methane, C 438.0
Formed: C-C in CCOC(=O)CC(F)(F)F 380.6, C-H in methyl formate, COC=O 415.9
ΔH = 821.1 - 796.5 = 24.6 kJ/mol